Computed geometry and vibrations (isolated molecules, Å, at the energy minimum)

**COC(=O)N1CCC(C(F)(F)F)CC1, C8H12F3NO2**

Vibrational wavenumbers, cm⁻¹: 14, 58, 85, 112, 131, 149, 170, 182, 256, 271, 288, 378, 394, 398, 448, 459, 498, 554, 566, 578, 630, 708, 781, 812, 830, 835, 909, 949, 982, 999, 1028, 1044, 1104, 1135, 1138, 1186, 1190, 1195, 1207, 1224, 1248, 1277, 1292, 1315, 1322, 1335, 1367, 1383, 1385, 1417, 1430, 1462, 1489, 1492, 1494, 1496, 1504, 1512, 1520, 1768, 3024, 3027, 3037, 3051, 3055, 3066, 3108, 3110, 3150, 3154, 3168, 3175
Zero-point energy: 547 kJ/mol
Entropy at 298.15 K (vibrations below 60 cm^-1 counted as 60): 479.3 J/(mol K)
Rotational constants (GHz): 1.542, 0.335, 0.319

26
C8H12F3NO2
C 1.826 3.379 -1.121
O 1.496 2.253 -0.306
C 0.168 2.022 -0.213
O -0.664 2.693 -0.786
N -0.108 0.976 0.611
C -1.473 0.489 0.677
C -1.618 -0.816 -0.099
C -0.600 -1.838 0.405
C -0.706 -3.135 -0.357
F -0.445 -2.978 -1.662
F -1.933 -3.664 -0.264
F 0.152 -4.054 0.107
C 0.819 -1.274 0.338
C 0.894 0.044 1.099
H 1.488 3.223 -2.142
H 2.907 3.454 -1.084
H 1.366 4.281 -0.728
H -1.727 0.326 1.728
H -2.126 1.258 0.277
H -1.447 -0.621 -1.159
H -2.631 -1.201 0.013
H -0.833 -2.092 1.444
H 1.531 -1.984 0.757
H 1.092 -1.100 -0.705
H 1.875 0.493 1.008
H 0.698 -0.133 2.161

**COC(=O)N1CCC(C=O)CC1, C8H13NO3**

Vibrational wavenumbers, cm⁻¹: 14, 74, 91, 126, 150, 156, 173, 225, 271, 322, 363, 380, 422, 454, 508, 555, 629, 702, 780, 785, 819, 826, 925, 942, 971, 981, 1007, 1039, 1077, 1114, 1149, 1171, 1189, 1191, 1224, 1237, 1267, 1295, 1305, 1323, 1333, 1370, 1381, 1404, 1412, 1426, 1461, 1482, 1490, 1493, 1495, 1497, 1511, 1520, 1765, 1779, 2910, 2983, 3021, 3025, 3035, 3052, 3066, 3086, 3103, 3148, 3152, 3168, 3174
Zero-point energy: 556 kJ/mol
Entropy at 298.15 K (vibrations below 60 cm^-1 counted as 60): 450.8 J/(mol K)
Rotational constants (GHz): 1.904, 0.514, 0.469

25
C8H13NO3
C 0.025 0.595 3.829
O -0.040 -0.116 2.591
C -0.796 0.496 1.654
O -1.352 1.558 1.839
N -0.869 -0.232 0.508
C -0.023 -1.378 0.218
C 1.073 -1.001 -0.771
C 0.469 -0.375 -2.019
C 1.511 0.068 -3.010
O 2.701 -0.058 -2.856
C -0.442 0.807 -1.662
C -1.497 0.371 -0.653
H 0.664 -0.003 4.469
H -0.966 0.695 4.263
H 0.448 1.584 3.679
H 0.392 -1.758 1.143
H -0.657 -2.158 -0.214
H 1.757 -0.289 -0.305
H 1.659 -1.881 -1.036
H -0.150 -1.119 -2.540
H 1.114 0.548 -3.924
H -0.924 1.203 -2.557
H 0.156 1.610 -1.223
H -2.158 -0.372 -1.108
H -2.095 1.211 -0.314

**COC(=O)N1CCC(CO)CC1, C8H15NO3**

Vibrational wavenumbers, cm⁻¹: 20, 86, 92, 124, 140, 166, 171, 216, 249, 272, 328, 368, 383, 446, 452, 478, 541, 576, 635, 781, 805, 823, 830, 933, 955, 985, 991, 1002, 1041, 1072, 1112, 1116, 1139, 1178, 1189, 1191, 1220, 1226, 1245, 1270, 1286, 1299, 1318, 1330, 1347, 1380, 1392, 1407, 1414, 1458, 1461, 1483, 1490, 1493, 1495, 1497, 1512, 1520, 1525, 1766, 2991, 3006, 3019, 3024, 3028, 3034, 3038, 3064, 3074, 3105, 3147, 3151, 3164, 3171, 3862
Zero-point energy: 620 kJ/mol
Entropy at 298.15 K (vibrations below 60 cm^-1 counted as 60): 458.7 J/(mol K)
Rotational constants (GHz): 2.128, 0.468, 0.436

27
C8H15NO3
C 4.069 0.478 -0.526
O 2.863 -0.153 -0.096
C 1.907 -0.201 -1.053
O 2.057 0.274 -2.159
N 0.797 -0.858 -0.628
C -0.397 -0.805 -1.456
C -1.396 0.194 -0.887
C -1.713 -0.117 0.574
C -2.652 0.908 1.170
O -3.876 0.868 0.448
C -0.426 -0.205 1.390
C 0.549 -1.195 0.764
H 4.729 0.454 0.334
H 3.877 1.503 -0.833
H 4.508 -0.064 -1.360
H -0.838 -1.806 -1.474
H -0.097 -0.539 -2.464
H -0.966 1.197 -0.957
H -2.312 0.187 -1.476
H -2.218 -1.090 0.618
H -2.822 0.684 2.228
H -2.195 1.902 1.101
H -4.462 1.536 0.805
H -0.644 -0.510 2.416
H 0.051 0.778 1.433
H 0.116 -2.199 0.789
H 1.491 -1.220 1.299

**COC(=O)N1CCC(NC(C)=O)CC1, C9H16N2O3**

Vibrational wavenumbers, cm⁻¹: 15, 42, 50, 73, 90, 102, 128, 159, 169, 217, 250, 264, 336, 340, 371, 377, 412, 465, 481, 528, 561, 625, 650, 678, 780, 811, 829, 858, 939, 964, 980, 997, 1012, 1026, 1052, 1060, 1126, 1140, 1152, 1183, 1188, 1190, 1223, 1243, 1255, 1287, 1297, 1320, 1337, 1350, 1383, 1394, 1404, 1415, 1419, 1459, 1480, 1483, 1494, 1495, 1496, 1500, 1505, 1513, 1517, 1546, 1742, 1769, 2997, 3001, 3024, 3037, 3052, 3057, 3066, 3087, 3109, 3139, 3149, 3151, 3151, 3166, 3173, 3651
Zero-point energy: 676 kJ/mol
Entropy at 298.15 K (vibrations below 60 cm^-1 counted as 60): 515.2 J/(mol K)
Rotational constants (GHz): 2.216, 0.273, 0.257

30
C9H16N2O3
C -3.174 -3.401 -1.873
O -2.598 -2.176 -1.417
C -1.765 -2.330 -0.362
O -1.547 -3.404 0.156
N -1.204 -1.153 0.016
C -0.382 -1.118 1.215
C 0.886 -0.319 0.957
C 0.541 1.073 0.437
N 1.725 1.858 0.147
C 2.444 2.453 1.135
C 3.684 3.192 0.695
O 2.108 2.392 2.306
C -0.332 0.974 -0.804
C -1.577 0.142 -0.524
H -3.817 -3.125 -2.702
H -3.750 -3.870 -1.081
H -2.399 -4.088 -2.203
H -0.950 -0.654 2.029
H -0.161 -2.142 1.497
H 1.497 -0.838 0.214
H 1.464 -0.228 1.876
H -0.002 1.605 1.222
H 2.068 1.892 -0.795
H 4.553 2.678 1.099
H 3.659 4.191 1.121
H 3.780 3.261 -0.387
H 0.237 0.501 -1.611
H -0.627 1.970 -1.136
H -2.207 0.669 0.202
H -2.155 -0.005 -1.429

**COC(=O)N1CCC(OC(C)=O)CC1, C9H15NO4**

Vibrational wavenumbers, cm⁻¹: 10, 44, 63, 82, 90, 108, 128, 164, 169, 224, 251, 260, 335, 342, 372, 415, 471, 481, 528, 564, 614, 654, 674, 780, 812, 830, 862, 916, 953, 983, 992, 1010, 1034, 1050, 1072, 1090, 1127, 1155, 1175, 1183, 1190, 1223, 1245, 1272, 1287, 1296, 1321, 1337, 1354, 1381, 1400, 1406, 1417, 1422, 1460, 1481, 1486, 1488, 1495, 1499, 1502, 1506, 1513, 1518, 1767, 1795, 2998, 3002, 3048, 3051, 3062, 3067, 3067, 3108, 3116, 3142, 3150, 3151, 3169, 3174, 3182
Zero-point energy: 644 kJ/mol
Entropy at 298.15 K (vibrations below 60 cm^-1 counted as 60): 508.4 J/(mol K)
Rotational constants (GHz): 2.039, 0.285, 0.267

29
C9H15NO4
C 2.269 -1.609 3.952
O 1.521 -0.841 3.007
C 0.668 -1.580 2.263
O 0.534 -2.778 2.401
N 0.007 -0.823 1.351
C 0.095 0.624 1.261
C 0.285 1.047 -0.191
C -0.811 0.454 -1.057
O -0.568 0.744 -2.447
C -0.934 1.969 -2.868
C -0.645 2.140 -4.330
O -1.439 2.799 -2.156
C -0.853 -1.054 -0.921
C -1.028 -1.439 0.541
H 2.865 -2.363 3.444
H 1.603 -2.100 4.657
H 2.907 -0.896 4.461
H 0.920 0.969 1.872
H -0.827 1.067 1.655
H 1.250 0.686 -0.552
H 0.267 2.134 -0.264
H -1.773 0.890 -0.782
H 0.381 1.852 -4.545
H -1.300 1.485 -4.902
H -0.819 3.172 -4.613
H -1.674 -1.459 -1.513
H 0.079 -1.473 -1.302
H -0.966 -2.513 0.680
H -2.010 -1.104 0.896

**COC(=O)N1CCC(SC)CC1, C8H15NO2S**

Vibrational wavenumbers, cm⁻¹: 21, 55, 92, 114, 132, 144, 169, 181, 194, 249, 269, 302, 336, 368, 430, 471, 482, 544, 656, 740, 781, 784, 814, 826, 894, 943, 973, 975, 983, 1010, 1036, 1054, 1113, 1136, 1150, 1187, 1190, 1223, 1228, 1237, 1293, 1297, 1323, 1329, 1358, 1378, 1380, 1387, 1415, 1457, 1476, 1482, 1492, 1494, 1495, 1500, 1504, 1513, 1516, 1766, 2989, 2991, 3008, 3040, 3044, 3047, 3066, 3095, 3099, 3131, 3146, 3147, 3149, 3163, 3174
Zero-point energy: 608 kJ/mol
Entropy at 298.15 K (vibrations below 60 cm^-1 counted as 60): 478.3 J/(mol K)
Rotational constants (GHz): 2.411, 0.351, 0.321

27
C8H15NO2S
C 4.022 -0.520 -2.068
O 2.617 -0.434 -1.821
C 2.309 0.235 -0.687
O 3.147 0.730 0.037
N 0.970 0.261 -0.460
C -0.028 -0.189 -1.415
C -1.135 -0.954 -0.701
C -1.726 -0.125 0.434
S -3.017 -1.113 1.229
C -3.726 0.115 2.340
C -0.621 0.309 1.390
C 0.468 1.064 0.641
H 4.458 0.473 -2.138
H 4.515 -1.069 -1.271
H 4.116 -1.047 -3.010
H -0.458 0.682 -1.926
H 0.452 -0.813 -2.159
H -1.914 -1.220 -1.416
H -0.725 -1.881 -0.292
H -2.207 0.763 0.009
H -4.052 0.993 1.785
H -4.592 -0.348 2.805
H -3.026 0.406 3.118
H -0.195 -0.577 1.864
H -1.021 0.951 2.176
H 0.062 2.004 0.247
H 1.306 1.302 1.288